**Computed conformers (gas phase, atoms numbered as in the SMILES, hydrogens last, ±0.4 kJ/mol)**

COc1ccc(CC(=O)C(=O)CC(N)=O)cc1

conformer	shape	ΔE (kJ/mol)
1	C1-O2-C3-C4 -179°; C5-C6-C7-C8 80°; C6-C7-C8-O9 -102°; C7-C8-C10-O11 20°; C8-C10-C12-C13 -90°; hydrogen bond N14-H···O9 2.08 Å	0.00
2	C1-O2-C3-C4 -179°; C5-C6-C7-C8 94°; C6-C7-C8-O9 98°; C7-C8-C10-O11 -19°; C8-C10-C12-C13 -78°; hydrogen bond N14-H···O9 2.18 Å	0.18
3	C1-O2-C3-C4 0°; C5-C6-C7-C8 105°; C6-C7-C8-O9 104°; C7-C8-C10-O11 -23°; C8-C10-C12-C13 156°; hydrogen bond N14-H···O11 2.00 Å	0.97
4	C1-O2-C3-C4 -2°; C5-C6-C7-C8 102°; C6-C7-C8-O9 1°; C7-C8-C10-O11 35°; C8-C10-C12-C13 58°	4.46
5	C1-O2-C3-C4 0°; C5-C6-C7-C8 103°; C6-C7-C8-O9 -3°; C7-C8-C10-O11 35°; C8-C10-C12-C13 61°	4.47

O=Cc1cnnnc1C(=O)c1cncc2onnc12

conformer	shape	ΔE (kJ/mol)
1	O1-C2-C3-C4 -13°; N7-C8-C9-O10 141°; C8-C9-C11-C12 149°	0.00
2	O1-C2-C3-C4 167°; N7-C8-C9-O10 92°; C8-C9-C11-C12 164°	4.69